## Enthalpies of homolysis, calculated (isolated molecules, 298.15 K, ±2 kJ/mol)

### NC(=O)Cc1ccc(COC(F)(F)F)cc1Br

bond: radicals formed | enthalpy of homolysis (kJ/mol)
C-F: NC(=O)Cc1ccc(CO[C](F)F)cc1Br + [F] (fluorine atom) | 536
C-H: NC(=O)Cc1ccc(COC(F)(F)F)[c]c1Br + [H] (hydrogen atom) | 478
C-H: NC(=O)Cc1c[c]c(COC(F)(F)F)cc1Br + [H] (hydrogen atom) | 475
C-H: NC(=O)Cc1[c]cc(COC(F)(F)F)cc1Br + [H] (hydrogen atom) | 474
N-H: [NH]C(=O)Cc1ccc(COC(F)(F)F)cc1Br + [H] (hydrogen atom) | 473
C-O: NC(=O)Cc1ccc(C[O])cc1Br + F[C](F)F | 434
C-C: NC(=O)Cc1cc[c]cc1Br + [CH2]OC(F)(F)F | 429
C-C: [CH2]C(N)=O + FC(F)(F)OCc1cc[c]c(Br)c1 | 426
C-N: [NH2] (amino radical) + O=[C]Cc1ccc(COC(F)(F)F)cc1Br | 417
C-H: NC(=O)[CH]c1ccc(COC(F)(F)F)cc1Br + [H] (hydrogen atom) | 364
C-H: NC(=O)Cc1ccc([CH]OC(F)(F)F)cc1Br + [H] (hydrogen atom) | 363
C-O: [CH2]c1ccc(CC(N)=O)c(Br)c1 + [O]C(F)(F)F | 355
C-Br: NC(=O)Cc1[c]cc(COC(F)(F)F)cc1 + [Br] (bromine atom) | 345
C-C: N[C]=O + [CH2]c1ccc(COC(F)(F)F)cc1Br | 316

### O=Cc1nc2ccc(F)cc2[nH]1

C-F: O=Cc1nc2cc[c]cc2[nH]1 + [F] (fluorine atom) | 528
C-H: O=Cc1nc2ccc(F)[c]c2[nH]1 + [H] (hydrogen atom) | 488
C-H: O=Cc1nc2c[c]c(F)cc2[nH]1 + [H] (hydrogen atom) | 484
C-H: O=Cc1nc2[c]cc(F)cc2[nH]1 + [H] (hydrogen atom) | 482
C-C: [CH]=O (formyl radical) + Fc1ccc2n[c][nH]c2c1 | 435
N-H: O=CC1=Nc2ccc(F)cc2[N]1 + [H] (hydrogen atom) | 434
C-H: O=[C]c1nc2ccc(F)cc2[nH]1 + [H] (hydrogen atom) | 396

### CP(C)C1CC1Oc1ccccc1

C-H: CP(C)C1CC1Oc1cc[c]cc1 + [H] (hydrogen atom) | 476
C-H: CP(C)C1CC1Oc1[c]cccc1 + [H] (hydrogen atom) | 471
C-H: CP(C)C1CC1Oc1c[c]ccc1 + [H] (hydrogen atom) | 470
C-H: CP(C)C1[CH]C1Oc1ccccc1 + [H] (hydrogen atom) | 455
C-H: CP(C)C1C[C]1Oc1ccccc1 + [H] (hydrogen atom) | 432
C-H: CP(C)[C]1CC1Oc1ccccc1 + [H] (hydrogen atom) | 423
C-H: [CH2]P(C)C1CC1Oc1ccccc1 + [H] (hydrogen atom) | 409
C-O: CP(C)C1CC1[O] + [c]1ccccc1 (phenyl radical) | 375
C-P: C[P]C + [CH]1CC1Oc1ccccc1 | 350
C-O: CP(C)C1[CH]C1 + [O]c1ccccc1 (phenoxy radical) | 317
C-P: [CH3] (methyl radical) + C[P]C1CC1Oc1ccccc1 | 310